## Computed bond dissociation enthalpies of C#CCC=C=CC=O (gas phase, 298.15 K, ±1.9 kJ/mol)

bond: radicals formed; bond dissociation enthalpy (kJ/mol)
C-C: [C]#C + [CH2]C=C=CC=O; 465.6
C-C: C#C[CH2] + [CH]=C=CC=O; 273.8
C-C: [CH]=C=CCC#C + [CH]=O; 318.3
C-H: [C]#CCC=C=CC=O + [H]; 559.0
C-H: C#C[CH]C=C=CC=O + [H]; 334.1
C-H: C#CC[C]=C=CC=O + [H]; 365.6
C-H: C#CCC=C=[C]C=O + [H]; 386.7
C-H: C#CCC=C=C[C]=O + [H]; 382.6